**Reaction enthalpies from bond strengths (computed, isolated molecules, 298.15 K, bond dissociation enthalpies in kJ/mol, machine-learned potential, ±2 kJ/mol)**

CSC1CCO1 + ammonia, N → CSN + C1COC1: ΔH 71.9 kJ/mol
  broken: S-C in CSC1CCO1 301.5, N-H in ammonia, N 448.6
  formed: S-N in CSN 280.9, C-H in C1COC1 397.3

FC(F)(F)C1CCO1 + chloromethane, CCl → methane, C + FC(F)(F)C1(Cl)CCO1: ΔH -25.2 kJ/mol
  broken: H-C in FC(F)(F)C1CCO1 404.6, C-Cl in chloromethane, CCl 349.7
  formed: H-C in methane, C 438.0, C-Cl in FC(F)(F)C1(Cl)CCO1 341.5